Tautomeric equilibria (calculated, gas phase, 298.15 K, from a machine-learned potential, ±0.02 eV)

| tautomer A | tautomer B | ΔH (A to B) (eV) | ΔG (A to B) (eV) | B at equilibrium (%) |
| --- | --- | --- | --- | --- |
| C#CC1CC(=O)N(C(N)=O)C1 | C#CC1C=C(O)N(C(=N)O)C1 | 1.767 | 1.768 | <1 |
| C#CC1CC(=O)N(C(N)=O)C1 | C#CC1CC(=O)N(C(=N)O)C1 | 0.621 | 0.646 | <1 |
| C#CC1CC(=O)N(C(N)=O)C1 | C#CC1C=C(O)N(C(N)=O)C1 | 1.074 | 1.061 | <1 |